Computed heats of reaction (gas phase, 298.15 K, machine-learned potential, ±0.8 kcal/mol):

reaction: type | reaction enthalpy (kcal/mol) | Gibbs energy of reaction (kcal/mol)
- COC(=O)CC(=O)Nc1cccnn1 + nitric acid, O[N+](=O)[O-] → COC(=O)CC(=O)Nc1nnccc1[N+](=O)[O-] + water, O: nitration of the aromatic ring with nitric acid | -21.1 | -19.0
- COC(=O)CC(=O)Nc1cccnn1 + chlorine, ClCl → COC(=O)CC(=O)Nc1cc(Cl)cnn1 + hydrogen chloride, Cl: chlorination of the aromatic ring | -28.2 | -27.7
- COC(=O)CC(=O)Nc1cccnn1 + methane, C → CCC(=O)Nc1cccnn1 + methyl formate, COC=O: exchange of groups with methane | 8.4 | 5.6
- COC(=O)CC(=O)Nc1cccnn1 + chlorine, ClCl → COC(=O)C(Cl)C(=O)Nc1cccnn1 + hydrogen chloride, Cl: chlorination of a saturated carbon | -22.0 | -21.3
- C#CCNC(=O)C(CBr)[N+](=O)[O-] + 3 hydrogen, [H][H] → C#CCNC(=O)C(N)CBr + 2 water, O: reduction of the nitro group with hydrogen | -110.7 | -107.2
- C#CCNC(=O)C(CBr)[N+](=O)[O-] + methane, C → C#CCNC(=O)C(C)[N+](=O)[O-] + bromomethane, CBr: exchange of groups with methane | 1.2 | -0.3
- C#CCNC(=O)C(CBr)[N+](=O)[O-] + chlorine, ClCl → C#CCNC(=O)C(C(Cl)Br)[N+](=O)[O-] + hydrogen chloride, Cl: chlorination of a saturated carbon | -22.4 | -21.5
- C#CCNC(=O)C(CBr)[N+](=O)[O-] + chlorine, ClCl → C#CC(Cl)NC(=O)C(CBr)[N+](=O)[O-] + hydrogen chloride, Cl: chlorination of a saturated carbon | -26.6 | -25.6
- CCc1nc(OC)co1 + methane, C → ethane, CC + COc1coc(C)n1: exchange of groups with methane | 2.2 | 1.2
- CCc1nc(OC)co1 + chlorine, ClCl → CCc1nc(OC)c(Cl)o1 + hydrogen chloride, Cl: chlorination of the aromatic ring | -25.0 | -24.6
- CCc1nc(OC)co1 + chlorine, ClCl → COc1coc(C(C)Cl)n1 + hydrogen chloride, Cl: chlorination of a saturated carbon | -27.9 | -27.1
- CCc1nc(OC)co1 + chlorine, ClCl → CCc1nc(OCCl)co1 + hydrogen chloride, Cl: chlorination of a saturated carbon | -30.7 | -29.7
- CCCC(C)CC(=O)OC + chlorine, ClCl → COC(=O)CC(C)CC(C)Cl + hydrogen chloride, Cl: chlorination of a saturated carbon | -31.8 | -30.6
- CCCC(C)CC(=O)OC + methane, C → ethane, CC + CCCCCC(=O)OC: exchange of groups with methane | 3.9 | 2.6
- CCCC(C)CC(=O)OC + chlorine, ClCl → CCCC(C)CC(=O)OCCl + hydrogen chloride, Cl: chlorination of a saturated carbon | -28.5 | -27.6
- CCCC(C)CC(=O)OC + methane, C → butane, CCCC + CCCC(=O)OC: exchange of groups with methane | 3.9 | 2.1
- CC(=O)Oc1cc([N+](=O)[O-])ccc1[N+](=O)[O-] + water, O → acetic acid, CC(=O)O + O=[N+]([O-])c1ccc([N+](=O)[O-])c(O)c1: hydrolysis of the C(=O)-O bond | -9.1 | -10.5
- CC(=O)Oc1cc([N+](=O)[O-])ccc1[N+](=O)[O-] + nitric acid, O[N+](=O)[O-] → CC(=O)Oc1cc([N+](=O)[O-])c([N+](=O)[O-])cc1[N+](=O)[O-] + water, O: nitration of the aromatic ring with nitric acid | -16.5 | -14.9
- CC(=O)Oc1cc([N+](=O)[O-])ccc1[N+](=O)[O-] + methane, C → ethane, CC + O=COc1cc([N+](=O)[O-])ccc1[N+](=O)[O-]: exchange of groups with methane | 11.9 | 11.4
- CC(=O)Oc1cc([N+](=O)[O-])ccc1[N+](=O)[O-] + nitric acid, O[N+](=O)[O-] → CC(=O)Oc1cc([N+](=O)[O-])cc([N+](=O)[O-])c1[N+](=O)[O-] + water, O: nitration of the aromatic ring with nitric acid | -18.1 | -17.0
- N#Cc1cccc2cc(Cc3ccccc3)[nH]c12 + nitric acid, O[N+](=O)[O-] → N#Cc1cccc2cc(Cc3ccc([N+](=O)[O-])cc3)[nH]c12 + water, O: nitration of the aromatic ring with nitric acid | -29.8 | -28.2
- N#Cc1cccc2cc(Cc3ccccc3)[nH]c12 + methane, C → hydrogen cyanide, C#N + Cc1cccc2cc(Cc3ccccc3)[nH]c12: exchange of groups with methane | 10.5 | 9.7
- N#Cc1cccc2cc(Cc3ccccc3)[nH]c12 + water, O → NC(=O)c1cccc2cc(Cc3ccccc3)[nH]c12: addition of water to the C≡N bond | -20.3 | -8.6
- N#Cc1cccc2cc(Cc3ccccc3)[nH]c12 + chlorine, ClCl → N#Cc1cccc2cc(C(Cl)c3ccccc3)[nH]c12 + hydrogen chloride, Cl: chlorination of a saturated carbon | -27.7 | -27.2